Geometry and vibrations of CN(C)c1ccccc1C(C)(C)C, C12H19N, calculated (isolated molecules, Å, at the energy minimum):

32
CN(C)c1ccccc1C(C)(C)C C12H19N
C 1.728 -2.157 1.077
C -1.698 2.060 0.694
H 0.297 -2.910 -0.669
H -0.760 2.869 -1.694
H 1.835 1.209 0.433
H 2.464 -2.073 1.876
H -2.664 -1.027 -3.085
C 0.026 -0.821 -0.247
H 0.064 0.646 2.139
N -0.507 1.588 0.003
H -1.444 2.953 1.266
C -0.715 0.313 -0.634
C -0.020 2.595 -0.929
C -1.669 0.219 -1.648
C 2.209 0.192 0.494
H -1.367 -3.049 -2.430
H -2.224 1.106 -1.926
H 0.239 3.496 -0.372
C -1.920 -0.977 -2.304
C -1.197 -2.102 -1.937
H 0.997 -2.908 1.377
C -0.245 -2.015 -0.928
H 2.989 0.155 1.257
H -2.048 1.294 1.383
H -0.362 -1.044 2.460
C 1.085 -0.785 0.861
H 2.246 -2.510 0.185
H -2.522 2.314 0.013
C 0.451 -0.367 2.193
H 1.201 -0.409 2.985
H 0.872 2.228 -1.432
H 2.657 -0.081 -0.463

Frequencies (harmonic, cm-1): 57, 97, 114, 152, 172, 233, 250, 255, 263, 274, 284, 304, 354, 359, 366, 368, 403, 419, 522, 534, 550, 581, 588, 686, 771, 779, 791, 863, 888, 948, 949, 956, 968, 968, 998, 1045, 1052, 1069, 1075, 1107, 1119, 1153, 1173, 1181, 1197, 1234, 1238, 1246, 1286, 1308, 1314, 1328, 1385, 1392, 1421, 1441, 1468, 1478, 1481, 1489, 1496, 1500, 1504, 1506, 1508, 1520, 1521, 1530, 1538, 1620, 1644, 2962, 2965, 3028, 3028, 3033, 3069, 3069, 3094, 3096, 3108, 3109, 3122, 3124, 3153, 3156, 3174, 3185, 3201, 3224
Zero-point energy: 7.782 eV
Entropy at 298.15 K (vibrations below 60 cm^-1 counted as 60): 469.0 J/(mol K)
Rotational constants (GHz): 0.938, 0.822, 0.535